Calculated enthalpies of isomers (isolated molecules, 298.15 K)

**C10H10O4 (±1 kJ/mol)**

| isomer | ΔH relative to the lowest isomer listed (kJ/mol) |
| --- | --- |
| COC(=O)/C=C\C(=O)Cc1ccco1 | 9.6 |
| COC(=O)/C=C/C(=O)Cc1ccco1 | 0.0 |

**C8H14N2O2S (±1 kJ/mol)**

| isomer | ΔH relative to the lowest isomer listed (kJ/mol) |
| --- | --- |
| N[C@]12CC[C@H]([N+](=O)[O-])CC[C@@H]1SC2 | 13.4 |
| N[C@]12CC[C@@H]([N+](=O)[O-])CC[C@@H]1SC2 | 11.9 |
| N[C@]12CC[C@H]([N+](=O)[O-])CC[C@H]1SC2 | 0.3 |
| N[C@]12CC[C@@H]([N+](=O)[O-])CC[C@H]1SC2 | 0.0 |

**C16H25N3O4 (±1.4 kJ/mol)**

| isomer | ΔH relative to the lowest isomer listed (kJ/mol) |
| --- | --- |
| OCCc1cccc([C@H](NO)[C@]2(NO)CC[C@@H](C/C=N\O)C2)c1 | 7.6 |
| OCCc1cccc([C@H](NO)[C@]2(NO)CC[C@H](C/C=N\O)C2)c1 | 5.8 |
| OCCc1cccc([C@H](NO)[C@]2(NO)CC[C@@H](C/C=N/O)C2)c1 | 4.8 |
| OCCc1cccc([C@H](NO)[C@]2(NO)CC[C@H](C/C=N/O)C2)c1 | 0.0 |

**C13H14N2O2 (±1.1 kJ/mol)**

| isomer | ΔH relative to the lowest isomer listed (kJ/mol) |
| --- | --- |
| C#CCCN(C)/C=C\c1ccc([N+](=O)[O-])cc1 | 18.3 |
| C#CCCN(C)/C=C/c1ccc([N+](=O)[O-])cc1 | 0.0 |

**C4H8N3OPS (±1.9 kJ/mol)**

| isomer | ΔH relative to the lowest isomer listed (kJ/mol) |
| --- | --- |
| CC[P@](CS)c1nnon1 | 63.5 |
| COC[P@](C)c1nnns1 | 0.0 |

**C11H11BrO2 (±3 kJ/mol)**

| isomer | ΔH relative to the lowest isomer listed (kJ/mol) |
| --- | --- |
| C=C(Br)CO/C=C\Oc1ccccc1 | 250.9 |
| COc1ccc([C@H](C=O)/C=C\Br)cc1 | 176.8 |
| O=C(OCC1CC1)c1cccc(Br)c1 | 100.6 |
| Cc1ccc(COC(=O)/C=C/Br)cc1 | 73.9 |
| O=C(/C=C(\O)Br)CCc1ccccc1 | 57.0 |
| Cc1ccc(CC(=O)/C=C(\O)Br)cc1 | 51.0 |
| O=C1O[C@H](Cc2ccccc2)C[C@H]1Br | 8.1 |
| O=C1O[C@H](Br)C[C@H]1Cc1ccccc1 | 0.0 |